## Geometry and vibrations (computed, gas phase, Å, at the energy minimum)

### FCc1cc(S)no1, C4H4FNOS

12
FCc1cc(S)no1
C 0.90 1.90 -0.13
C 0.38 0.52 0.02
F -0.05 2.67 -0.75
C -0.63 -1.40 0.11
N 0.54 -1.61 0.68
H 1.81 1.90 -0.74
H -1.03 -3.60 0.54
C -0.79 -0.06 -0.33
S -1.80 -2.68 -0.05
H -1.63 0.39 -0.83
H 1.12 2.33 0.85
O 1.19 -0.36 0.62

Vibrational wavenumbers, cm⁻¹: 61, 139, 150, 225, 291, 312, 414, 500, 612, 670, 733, 806, 910, 927, 988, 1021, 1052, 1101, 1134, 1263, 1266, 1383, 1436, 1494, 1513, 1655, 2709, 3066, 3116, 3292
Zero-point energy: 205 kJ/mol
Entropy at 298.15 K (vibrations below 60 cm^-1 counted as 60): 367.4 J/(mol K)
Rotational constants (GHz): 4.637, 0.916, 0.769

### CN(C)[C@@](N)(O)CCF, C5H13FN2O

22
CN(C)[C@@](N)(O)CCF
H 0.07 -1.41 1.57
H 0.95 -0.39 -2.39
H -1.98 -0.98 0.69
C -0.93 0.89 0.94
H 1.76 -1.07 1.13
H 1.21 -2.03 -1.78
N 0.33 -0.73 -0.41
H -1.17 1.96 0.96
H -2.88 0.27 1.59
H -0.48 0.65 1.91
C 0.80 -1.46 0.76
O -0.37 1.27 -1.37
H 1.11 2.33 0.43
H -1.25 0.92 -1.54
N 1.32 1.37 0.21
F -2.85 0.45 -0.40
C 1.25 -0.97 -1.52
H 2.29 -0.73 -1.27
H 0.93 -2.50 0.49
C 0.11 0.69 -0.17
H 1.95 1.40 -0.59
C -2.19 0.08 0.77

Vibrational wavenumbers, cm⁻¹: 75, 109, 175, 199, 225, 232, 276, 285, 329, 335, 414, 417, 448, 475, 528, 553, 610, 722, 861, 892, 924, 959, 1012, 1059, 1073, 1087, 1110, 1124, 1150, 1194, 1231, 1277, 1287, 1300, 1358, 1368, 1433, 1436, 1441, 1465, 1477, 1502, 1508, 1511, 1517, 1533, 1665, 2963, 3001, 3063, 3079, 3089, 3092, 3113, 3131, 3143, 3160, 3500, 3579, 3791
Zero-point energy: 508 kJ/mol
Entropy at 298.15 K (vibrations below 60 cm^-1 counted as 60): 407.6 J/(mol K)
Rotational constants (GHz): 2.187, 1.225, 1.142